**Electron affinities of radicals (computed, gas phase, 298.15 K, machine-learned potential, ±0.5 kcal/mol)**

radical: anion | electron affinity (kcal/mol)
CC(CF)c1cccc([NH])c1: CC(CF)c1cccc([NH-])c1 | 42.4
CC(C[NH])c1nn[nH]n1: CC(C[NH-])c1nn[nH]n1 | 24.6
CC(CN)C1=N[N]N=N1: CC(CN)c1nn[n-]n1 | 93.4
CC(C[NH])c1nncs1: CC(C[NH-])c1nncs1 | 36.9
CC(C[N]C1CCCC1)C1CCCCC1: CC(C[N-]C1CCCC1)C1CCCCC1 | 22.5
CC(C[N]O)c1cc[nH]n1: CC(C[N-]O)c1cc[nH]n1 | 9.0
CC(CN[O])c1cc[nH]n1: CC(CN[O-])c1cc[nH]n1 | 13.7
CC(CNO)C1=N[N]C=C1: CC(CNO)c1cc[n-]n1 | 73.0
CC(C[O])C(=NO)C1CCCSC1: CC(C[O-])C(=NO)C1CCCSC1 | 54.5
CC(CO)C(=N[O])C1CCCSC1: CC(CO)C(=N[O-])C1CCCSC1 | 46.9
CC(C[O])C(C)c1ccncn1: CC(C[O-])C(C)c1ccncn1 | 55.4